## Molecules in contact, calculated (gas phase, best geometry found, against the relaxed molecules far apart, ±0.4 kJ/mol)

{"pair": "O=C1C[C@@H](F)N1 with CBr (bromomethane)", "interaction_energy_kj_per_mol": -24, "closest_contact": "O···H 2.29 Å"}
{"pair": "C=C/C=C/N with O (water)", "interaction_energy_kj_per_mol": -22, "closest_contact": "N···H 2.03 Å"}
{"pair": "[O-][N+]#C[C@@H]1CO1 with C1CO1 (ethylene oxide)", "interaction_energy_kj_per_mol": -26, "closest_contact": "H···O 2.32 Å"}
{"pair": "CC(C)BC[SiH3] with c1ccoc1 (furan)", "interaction_energy_kj_per_mol": -11, "closest_contact": "H···H 2.55 Å"}
{"pair": "COCN(C)C with CF (fluoromethane)", "interaction_energy_kj_per_mol": -14, "closest_contact": "O···H 2.45 Å"}
{"pair": "OC(=S)CCl with CC (ethane)", "interaction_energy_kj_per_mol": -10, "closest_contact": "H···H 2.08 Å"}
{"pair": "C=C(C)[C@@H](C)F with CN (methylamine)", "interaction_energy_kj_per_mol": -15, "closest_contact": "H···H 2.63 Å"}
{"pair": "CCCC(=O)F with Cl (hydrogen chloride)", "interaction_energy_kj_per_mol": -20, "closest_contact": "O···H 1.94 Å"}